Computed geometry (gas phase, Å, at the energy minimum)

37
C10H20N2O5
H 2.0213 -2.4750 -1.7865
C 0.4670 -0.1102 0.2230
C 0.7652 -0.1540 -2.1798
H -0.1569 3.6550 1.3806
H -1.8858 1.9280 1.7316
C -0.8789 1.6266 1.4344
H -0.3249 1.3515 2.3339
H -1.5778 -1.6907 0.8880
H 0.8652 -3.5163 0.0585
C 0.6103 -1.1108 -0.9735
H -0.7106 3.0637 -0.1690
C -1.7509 -0.7104 1.3204
H 1.2434 -1.5140 1.3336
H 1.6576 -0.4003 -2.7632
O -2.3976 -0.2919 -1.3144
N 1.6554 -2.9239 0.2785
C 1.8563 -1.9820 -0.8237
C -0.1705 2.7771 0.7343
H 2.3691 0.7014 -0.3278
H 2.7277 -1.3668 -0.6032
H -0.1060 -0.2125 -2.8304
H -1.2306 1.2569 -1.2896
C 1.2542 2.3604 0.4028
C 1.3257 1.0415 -0.3287
H -3.3564 0.3639 1.6117
O 1.0221 -0.5667 1.4411
H -1.2509 -1.5537 -1.3070
H 1.8173 2.2382 1.3305
C -0.9869 0.3786 0.5438
O 0.8729 1.1775 -1.6746
H 1.7667 3.1153 -0.1945
O -0.4260 -2.0498 -1.1566
H -1.3888 -0.7228 2.3468
O -3.1652 -0.5181 1.2856
N -1.8254 0.8212 -0.5928
H 2.4666 -3.5123 0.4037
H -3.1741 -0.4747 -0.7677

Structure: NC[C@]1(O)CO[C@H]2CCC[C@@](CO)(NO)[C@]21O

37
C10H20N2O5
C -1.2366 -2.0064 -0.6959
H 1.2538 1.2873 -1.4389
H -0.6868 2.9161 -0.5632
H -2.0818 0.0670 0.4446
H 0.7564 0.7649 2.9479
C -1.4908 0.7846 1.0044
O -0.2376 -0.8448 -2.4935
H 2.6839 -0.6600 2.3972
O 1.6343 0.4524 -1.1151
C 1.2388 -0.8785 0.8342
C 0.0170 -1.2566 -1.1600
H -1.4635 0.8290 -2.0596
H 1.4789 2.4467 0.5107
O 1.8091 -2.0304 0.2222
C 1.2382 -2.1979 -1.0718
O -1.6985 1.6240 -1.5602
N -2.4647 -1.3861 -1.1784
N -0.4705 1.9908 -0.9163
H -1.1323 -3.0398 -1.0394
H -1.2449 0.3717 1.9821
H 0.9606 -3.2424 -1.2041
C 2.2316 -0.0541 1.6125
C 0.5965 -0.0896 -0.2942
C -0.2036 1.1225 0.2446
O -2.2492 1.9622 1.2356
H 3.0196 0.2827 0.9403
H -3.2641 -1.8999 -0.8329
H 1.9679 -1.9196 -1.8340
H 0.5761 -0.4155 -2.7833
H 0.1362 2.7241 1.6165
H 0.4450 -1.2020 1.5219
H -1.2571 -2.0386 0.3939
H -2.7432 2.1130 0.4247
H -2.4903 -1.4444 -2.1875
C 1.4724 1.1315 2.2080
C 0.7411 1.9487 1.1428
H 2.1579 1.7873 2.7444

Structure: NC[C@]1(O)CO[C@H]2CCC[C@@](CO)(NO)[C@@]21O

16
C6H7NO2
C -1.2324 -0.2791 0.5610
C 1.1695 0.0062 -0.0324
H 1.4042 -0.9586 0.4187
H -0.5099 0.9472 -1.0106
O -1.3358 -2.6133 0.2024
H 3.5693 0.7175 -2.7920
C -0.2770 -0.0115 -0.5530
H -0.3830 -0.7989 -1.2959
H 1.2655 0.7646 0.7446
N -1.6985 0.5822 1.3920
O -1.2164 1.8553 1.1384
C 2.8874 0.5158 -2.0043
C 2.1224 0.2838 -1.1028
H -1.6494 2.3850 1.8128
C -1.7053 -1.6550 0.8409
H -2.4107 -1.7413 1.6802

Structure: C#CCC/C(C=O)=N\O

19
C6H11FS
H -2.2566 0.0679 1.1130
C 0.3317 1.6356 -1.0911
C 1.0138 -1.0636 0.9811
H 0.5971 2.6755 -1.2877
C -0.1909 -0.3349 1.5100
C 0.0087 -1.7908 1.8297
H 1.9754 -0.8390 1.4174
H 0.2858 -2.0542 2.8385
H 1.1359 1.1933 -0.5056
H -0.6380 -2.4997 1.3338
H -0.0163 0.3632 2.3176
C -1.3054 0.0451 0.5790
F -0.0144 -0.4320 -2.2243
C 0.1876 0.9314 -2.4167
H 1.0964 1.0386 -3.0104
S -1.1771 1.7204 -0.1049
H 1.0271 -1.2930 -0.0741
H -0.6672 1.3117 -2.9732
H -1.3938 -0.6756 -0.2322

Structure: FCCSCC1CC1